# Vibrations, calculated (gas phase, harmonic)

## CC(=O)[C@]12CS[C@H](Cl)C[C@@H]1CCC[C@H](N(C)C)C2, C14H24ClNOS

Harmonic vibrations (cm^-1): 49, 65, 78, 92, 106, 130, 136, 156, 171, 178, 220, 238, 241, 253, 257, 280, 304, 313, 322, 336, 363, 395, 401, 422, 444, 464, 487, 516, 541, 542, 606, 654, 678, 705, 776, 798, 818, 849, 854, 866, 890, 921, 946, 960, 982, 1007, 1031, 1060, 1065, 1070, 1072, 1080, 1094, 1107, 1118, 1130, 1138, 1150, 1179, 1185, 1188, 1204, 1223, 1228, 1263, 1266, 1281, 1300, 1304, 1309, 1325, 1336, 1343, 1367, 1372, 1378, 1390, 1394, 1401, 1403, 1424, 1444, 1463, 1471, 1480, 1483, 1490, 1491, 1493, 1496, 1500, 1506, 1509, 1514, 1523, 1761, 2931, 2949, 2981, 3012, 3021, 3022, 3033, 3037, 3041, 3048, 3048, 3067, 3069, 3069, 3073, 3080, 3084, 3100, 3102, 3117, 3122, 3128, 3133, 3161
Zero-point energy: 9.983 eV
Entropy at 298.15 K (vibrations below 60 cm^-1 counted as 60): 577.8 J/(mol K)
Rotational constants (GHz): 0.562, 0.219, 0.208

## CC(=O)[C@]12CS[C@@H](Cl)C[C@H]1CCC[C@H](N(C)C)C2, C14H24ClNOS

Harmonic vibrations (cm^-1): 39, 79, 86, 89, 114, 124, 132, 135, 148, 179, 228, 240, 252, 263, 280, 286, 296, 302, 333, 346, 361, 402, 417, 437, 464, 468, 483, 521, 531, 584, 590, 640, 674, 713, 741, 764, 786, 833, 867, 875, 884, 912, 940, 955, 965, 988, 1013, 1030, 1059, 1064, 1075, 1080, 1094, 1105, 1121, 1136, 1139, 1160, 1179, 1188, 1202, 1217, 1229, 1245, 1253, 1271, 1286, 1292, 1301, 1310, 1330, 1344, 1350, 1363, 1375, 1382, 1390, 1396, 1402, 1406, 1425, 1445, 1462, 1472, 1478, 1479, 1484, 1488, 1493, 1493, 1501, 1505, 1508, 1515, 1524, 1756, 2922, 2952, 3027, 3031, 3039, 3043, 3046, 3048, 3051, 3059, 3067, 3069, 3075, 3076, 3079, 3084, 3094, 3096, 3115, 3117, 3119, 3128, 3132, 3160
Zero-point energy: 9.993 eV
Entropy at 298.15 K (vibrations below 60 cm^-1 counted as 60): 575.2 J/(mol K)
Rotational constants (GHz): 0.478, 0.269, 0.236

## CC(=O)[C@]12CSCO[C@H]1CC[C@H](CNc1cnncc1Cl)C2, C15H20ClN3O2S

Harmonic vibrations (cm^-1): 14, 21, 30, 63, 81, 109, 121, 143, 145, 168, 174, 204, 221, 233, 272, 283, 304, 310, 323, 347, 359, 393, 414, 431, 440, 452, 465, 498, 514, 524, 555, 579, 588, 594, 632, 659, 708, 734, 738, 764, 777, 820, 843, 849, 870, 890, 902, 943, 943, 948, 978, 985, 1009, 1021, 1024, 1036, 1042, 1079, 1101, 1110, 1117, 1129, 1141, 1149, 1177, 1185, 1197, 1210, 1253, 1268, 1280, 1288, 1298, 1299, 1313, 1320, 1335, 1341, 1344, 1359, 1377, 1390, 1393, 1397, 1408, 1413, 1416, 1466, 1482, 1485, 1487, 1490, 1492, 1498, 1503, 1507, 1511, 1584, 1631, 1767, 3002, 3012, 3026, 3032, 3045, 3046, 3048, 3056, 3063, 3073, 3084, 3095, 3100, 3113, 3120, 3136, 3164, 3192, 3198, 3607
Zero-point energy: 9.342 eV
Entropy at 298.15 K (vibrations below 60 cm^-1 counted as 60): 611.7 J/(mol K)
Rotational constants (GHz): 0.388, 0.142, 0.137

## CC(=O)[C@]12CSCO[C@@H]1CC[C@H](CNc1cnncc1Cl)C2, C15H20ClN3O2S

Harmonic vibrations (cm^-1): 21, 28, 34, 75, 87, 106, 118, 134, 152, 161, 170, 190, 207, 244, 262, 268, 274, 320, 330, 348, 356, 382, 390, 420, 438, 443, 480, 510, 532, 547, 568, 580, 584, 646, 656, 668, 692, 731, 751, 762, 763, 792, 836, 873, 882, 893, 908, 934, 943, 969, 980, 982, 1009, 1020, 1038, 1047, 1049, 1098, 1112, 1116, 1125, 1141, 1151, 1160, 1179, 1194, 1198, 1215, 1232, 1244, 1279, 1282, 1294, 1302, 1315, 1324, 1342, 1343, 1348, 1366, 1380, 1383, 1391, 1396, 1400, 1413, 1417, 1464, 1465, 1476, 1481, 1490, 1501, 1503, 1510, 1518, 1522, 1585, 1634, 1736, 2948, 2982, 3004, 3022, 3032, 3050, 3051, 3052, 3056, 3060, 3090, 3102, 3107, 3108, 3138, 3140, 3170, 3198, 3201, 3527
Zero-point energy: 9.339 eV
Entropy at 298.15 K (vibrations below 60 cm^-1 counted as 60): 611.9 J/(mol K)
Rotational constants (GHz): 0.586, 0.123, 0.112

## CC(=O)[C@]12NCC[C@@H]1CON2, C7H12N2O2

Harmonic vibrations (cm^-1): 43, 82, 132, 161, 188, 233, 282, 312, 358, 426, 515, 538, 565, 633, 654, 679, 746, 825, 832, 874, 894, 919, 924, 985, 995, 1027, 1046, 1065, 1122, 1164, 1174, 1190, 1196, 1225, 1236, 1252, 1284, 1309, 1338, 1344, 1365, 1390, 1394, 1438, 1446, 1464, 1477, 1502, 1529, 1532, 1767, 3020, 3052, 3052, 3072, 3092, 3100, 3124, 3130, 3162, 3165, 3420, 3539
Zero-point energy: 5.331 eV
Entropy at 298.15 K (vibrations below 60 cm^-1 counted as 60): 411.3 J/(mol K)
Rotational constants (GHz): 1.458, 1.279, 1.010

## CC(=O)[C@]12NCCCC[C@H]1CN[C@H]1[C@@H](C=O)CSCCC[C@H]12, C17H28N2O2S

Harmonic vibrations (cm^-1): 44, 66, 83, 110, 115, 118, 139, 146, 158, 182, 207, 214, 221, 241, 260, 262, 275, 294, 302, 312, 325, 337, 350, 378, 401, 427, 441, 453, 471, 505, 547, 551, 576, 598, 613, 635, 648, 678, 691, 742, 760, 783, 791, 824, 840, 846, 860, 875, 892, 921, 931, 944, 962, 978, 981, 1000, 1009, 1026, 1034, 1041, 1054, 1072, 1084, 1100, 1103, 1117, 1137, 1140, 1157, 1164, 1184, 1185, 1214, 1224, 1232, 1234, 1251, 1257, 1262, 1271, 1284, 1290, 1304, 1310, 1323, 1332, 1342, 1352, 1361, 1372, 1373, 1386, 1388, 1388, 1392, 1397, 1407, 1416, 1418, 1422, 1434, 1463, 1467, 1473, 1484, 1487, 1492, 1495, 1504, 1511, 1515, 1519, 1523, 1533, 1748, 1752, 2955, 2978, 2999, 3015, 3021, 3024, 3032, 3036, 3037, 3041, 3043, 3050, 3054, 3056, 3060, 3070, 3071, 3082, 3082, 3089, 3096, 3099, 3102, 3120, 3132, 3157, 3517, 3540
Zero-point energy: 12.031 eV
Entropy at 298.15 K (vibrations below 60 cm^-1 counted as 60): 606.2 J/(mol K)
Rotational constants (GHz): 0.452, 0.213, 0.189